# Calculated reaction enthalpies from bond strengths (isolated molecules, 298.15 K, bond dissociation enthalpies in kJ/mol, machine-learned potential, ±2 kJ/mol)

CSCN(C)C(=O)CB(O)O + hydrogen bromide, Br -> O=C(Br)CB(O)O + CNCSC
Broken: C-N in CSCN(C)C(=O)CB(O)O 384.9, Br-H in hydrogen bromide, Br 364.7
Formed: C-Br in O=C(Br)CB(O)O 289.3, N-H in CNCSC 397.8
ΔH = 749.6 - 687.1 = 62.5 kJ/mol

CSCN(C)C(=O)CN(C)C + hydrogen fluoride, F -> CSCN(C)C(=O)CF + dimethylamine, CNC
Broken: C-N in CSCN(C)C(=O)CN(C)C 317.5, F-H in hydrogen fluoride, F 570.3
Formed: C-F in CSCN(C)C(=O)CF 441.9, N-H in dimethylamine, CNC 392.6
ΔH = 887.8 - 834.5 = 53.3 kJ/mol